Effects of one substituent (computed, gas phase, 298.15 K, ±1.8 kJ/mol):

Deprotonation enthalpy

substituent: molecule, product, deprotonation enthalpy (kJ/mol)
cyano: CC(=O)OC(C#N)CN(C)C, [CH2-]C(=O)OC(C#N)CN(C)C, 1501
formyl: CC(=O)OC(C=O)CN(C)C, [CH2-]C(=O)OC(C=O)CN(C)C, 1506
4-cyanophenyl: CC(=O)OC(CN(C)C)c1ccc(C#N)cc1, [CH2-]C(=O)OC(CN(C)C)c1ccc(C#N)cc1, 1507
cyanomethyl: CC(=O)OC(CC#N)CN(C)C, [CH2-]C(=O)OC(CC#N)CN(C)C, 1516
difluoromethyl: CC(=O)OC(CN(C)C)C(F)F, [CH2-]C(=O)OC(CN(C)C)C(F)F, 1518
propargyl: C#CCC(CN(C)C)OC(C)=O, C#CCC(CN(C)C)OC([CH2-])=O, 1534
phenyl: CC(=O)OC(CN(C)C)c1ccccc1, [CH2-]C(=O)OC(CN(C)C)c1ccccc1, 1534
4-aminophenyl: CC(=O)OC(CN(C)C)c1ccc(N)cc1, [CH2-]C(=O)OC(CN(C)C)c1ccc(N)cc1, 1542
methyl: CC(=O)OC(C)CN(C)C, [CH2-]C(=O)OC(C)CN(C)C, 1551
H: CC(=O)OCCN(C)C, [CH2-]C(=O)OCCN(C)C, 1552

nitro: CC(CN)C[N+](=O)[O-], CC([CH-][N+](=O)[O-])CN, 1475
formyl: CC(CN)CC=O, CC([CH-]C=O)CN, 1510
acetyl: CC(=O)CC(C)CN, CC(=O)[CH-]C(C)CN, 1512
methylsulfonyl: CC(CN)CS(C)(=O)=O, CC([CH-]S(C)(=O)=O)CN, 1531
carboxy: CC(CN)CC(=O)O, CC([CH-]C(=O)O)CN, 1533
methoxycarbonyl: COC(=O)CC(C)CN, COC(=O)[CH-]C(C)CN, 1542
cyano: CC(CN)CC#N, CC([CH-]C#N)CN, 1552
carbamoyl: CC(CN)CC(N)=O, CC([CH-]C(N)=O)CN, 1557

Proton affinity

substituent: molecule, product, proton affinity (kJ/mol)
bromo: SCBr, [SH2+]CBr, 746
methylsulfonyl: CS(=O)(=O)CS, CS(=O)(=O)C[SH2+], 757
difluoromethyl: FC(F)CS, FC(F)C[SH2+], 758
mercapto: SCS, SC[SH2+], 770
4-cyanophenyl: N#Cc1ccc(CS)cc1, N#Cc1ccc(C[SH2+])cc1, 772
acetoxy: CC(=O)OCS, CC(=O)OC[SH2+], 776
methoxy: COCS, COC[SH2+], 782
silyl: [SiH3]CS, [SiH3]C[SH2+], 786
methyl: CCS, CC[SH2+], 791
propynyl: CC#CCS, CC#CC[SH2+], 793
4-chlorophenyl: SCc1ccc(Cl)cc1, [SH2+]Cc1ccc(Cl)cc1, 795
2-furyl: SCc1ccco1, [SH2+]Cc1ccco1, 799
2-thienyl: SCc1cccs1, [SH2+]Cc1cccs1, 800
dimethylphosphino: CP(C)CS, CP(C)C[SH2+], 801
hydroxymethyl: OCCS, OCC[SH2+], 803
cyclobutyl: SCC1CCC1, [SH2+]CC1CCC1, 806
methoxymethyl: COCCS, COCC[SH2+], 814
4-methylphenyl: Cc1ccc(CS)cc1, Cc1ccc(C[SH2+])cc1, 814
4-methoxyphenyl: COc1ccc(CS)cc1, COc1ccc(C[SH2+])cc1, 819
trimethylsilyl: C[Si](C)(C)CS, C[Si](C)(C)C[SH2+], 820